# Bond dissociation enthalpy by substituent, computed (isolated molecules, 298.15 K, ±0.6 kcal/mol)

substituent: molecule | product | bond dissociation enthalpy (kcal/mol)
cyano: N#CN1CCC(c2ccccc2)CC1 | N#CN1[CH]CC(c2ccccc2)CC1 + [H] | 98.9
mercapto: SN1CCC(c2ccccc2)CC1 | SN1[CH]CC(c2ccccc2)CC1 + [H] | 93.8
methoxycarbonyl: COC(=O)N1CCC(c2ccccc2)CC1 | COC(=O)N1[CH]CC(c2ccccc2)CC1 + [H] | 93.4
carbamoyl: NC(=O)N1CCC(c2ccccc2)CC1 | NC(=O)N1[CH]CC(c2ccccc2)CC1 + [H] | 93.0
ethynyl: C#CN1CCC(c2ccccc2)CC1 | C#CN1[CH]CC(c2ccccc2)CC1 + [H] | 93.5
methylsulfonyl: CS(=O)(=O)N1CCC(c2ccccc2)CC1 | CS(=O)(=O)N1[CH]CC(c2ccccc2)CC1 + [H] | 94.6
isopropyl: CC(C)N1CCC(c2ccccc2)CC1 | CC(C)N1[CH]CC(c2ccccc2)CC1 + [H] | 91.1
fluoro: FN1CCC(c2ccccc2)CC1 | FN1[CH]CC(c2ccccc2)CC1 + [H] | 96.2
hydroxymethyl: OCN1CCC(c2ccccc2)CC1 | OCN1[CH]CC(c2ccccc2)CC1 + [H] | 91.6
tert-butyl: CC(C)(C)N1CCC(c2ccccc2)CC1 | CC(C)(C)N1[CH]CC(c2ccccc2)CC1 + [H] | 91.3
acetoxy: CC(=O)ON1CCC(c2ccccc2)CC1 | CC(=O)ON1[CH]CC(c2ccccc2)CC1 + [H] | 95.3
dimethylamino: CN(C)N1CCC(c2ccccc2)CC1 | CN(C)N1[CH]CC(c2ccccc2)CC1 + [H] | 92.2